Enthalpies of homolysis, calculated (gas phase, 298.15 K, from a machine-learned potential, ±0.02 eV)

CCCC(=O)NCCN

| bond | radicals formed | enthalpy of homolysis (eV) |
| --- | --- | --- |
| C-C | [CH2]NC(=O)CCC + [CH2]N | 3.369 |
| C-C | ethyl radical ([CH2]C) + [CH2]C(=O)NCCN | 3.716 |
| C-C | [CH2]CC + NCCN[C]=O | 3.800 |
| C-N | [CH2]CNC(=O)CCC + amino radical ([NH2]) | 3.808 |
| C-C | methyl radical ([CH3]) + [CH2]CC(=O)NCCN | 3.899 |
| C-H | CCCC(=O)NC[CH]N + hydrogen atom ([H]) | 3.956 |
| C-H | CCCC(=O)N[CH]CN + hydrogen atom ([H]) | 3.995 |
| C-H | CC[CH]C(=O)NCCN + hydrogen atom ([H]) | 4.138 |
| C-N | CCC[C]=O + [NH]CCN | 4.207 |
| C-N | CCCC([NH])=O + [CH2]CN | 4.245 |
| C-H | C[CH]CC(=O)NCCN + hydrogen atom ([H]) | 4.288 |
| N-H | CCCC(=O)NCC[NH] + hydrogen atom ([H]) | 4.337 |
| C-H | [CH2]CCC(=O)NCCN + hydrogen atom ([H]) | 4.405 |
| N-H | CCCC(=O)[N]CCN + hydrogen atom ([H]) | 4.676 |

O=C1CC(F)CCN1S

| bond | radicals formed | enthalpy of homolysis (eV) |
| --- | --- | --- |
| N-S | O=C1CC(F)CC[N]1 + sulfanyl radical ([SH]) | 2.987 |
| S-H | O=C1CC(F)CCN1[S] + hydrogen atom ([H]) | 3.292 |
| C-H | O=C1CC(F)C[CH]N1S + hydrogen atom ([H]) | 4.018 |
| C-H | O=C1[CH]C(F)CCN1S + hydrogen atom ([H]) | 4.148 |
| C-H | O=C1C[C](F)CCN1S + hydrogen atom ([H]) | 4.308 |
| C-H | O=C1CC(F)[CH]CN1S + hydrogen atom ([H]) | 4.400 |
| C-F | O=C1C[CH]CCN1S + fluorine atom ([F]) | 4.955 |

CSC1(C#N)CCCO1

| bond | radicals formed | enthalpy of homolysis (eV) |
| --- | --- | --- |
| C-S | C[S] + N#C[C]1CCCO1 | 2.596 |
| C-S | methyl radical ([CH3]) + N#CC1([S])CCCO1 | 3.377 |
| C-H | CSC1(C#N)CC[CH]O1 + hydrogen atom ([H]) | 4.156 |
| C-H | [CH2]SC1(C#N)CCCO1 + hydrogen atom ([H]) | 4.180 |
| C-H | CSC1(C#N)C[CH]CO1 + hydrogen atom ([H]) | 4.275 |
| C-H | CSC1(C#N)[CH]CCO1 + hydrogen atom ([H]) | 4.279 |
| C-C | CS[C]1CCCO1 + [C]#N | 4.730 |